**Vibrations, computed (isolated molecules, harmonic)**

**CC(C)(C)C[C@@H](N)S, C6H15NS**

Vibrational wavenumbers, cm⁻¹: 58, 116, 165, 215, 241, 260, 270, 297, 305, 320, 344, 368, 400, 411, 451, 485, 695, 760, 853, 874, 914, 945, 953, 957, 966, 1000, 1053, 1058, 1140, 1167, 1240, 1276, 1286, 1299, 1352, 1368, 1399, 1400, 1413, 1428, 1476, 1487, 1494, 1499, 1512, 1517, 1531, 1665, 2690, 3003, 3021, 3022, 3027, 3070, 3082, 3090, 3096, 3098, 3104, 3110, 3139, 3493, 3582
Zero-point energy: 540 kJ/mol
Entropy at 298.15 K (vibrations below 60 cm^-1 counted as 60): 414.6 J/(mol K)
Rotational constants (GHz): 2.827, 0.908, 0.828

**CC(C)(C)C[C@@H](N)[SiH3], C6H17NSi**

Vibrational wavenumbers, cm⁻¹: 49, 97, 149, 182, 200, 235, 245, 255, 278, 323, 334, 338, 391, 404, 442, 473, 612, 647, 741, 783, 847, 891, 934, 940, 950, 952, 959, 960, 963, 998, 1046, 1061, 1098, 1168, 1215, 1239, 1284, 1304, 1312, 1365, 1388, 1401, 1403, 1428, 1470, 1489, 1491, 1496, 1514, 1516, 1527, 1662, 2234, 2241, 2259, 2960, 2997, 3019, 3022, 3028, 3057, 3096, 3098, 3098, 3102, 3104, 3105, 3503, 3587
Zero-point energy: 580 kJ/mol
Entropy at 298.15 K (vibrations below 60 cm^-1 counted as 60): 428.0 J/(mol K)
Rotational constants (GHz): 2.672, 0.914, 0.820

**CC(C)[C@@H](N)CBr, C5H12BrN**

Vibrational wavenumbers, cm⁻¹: 62, 99, 159, 210, 233, 252, 304, 364, 386, 417, 460, 549, 644, 804, 863, 896, 919, 932, 976, 1009, 1088, 1128, 1144, 1190, 1212, 1245, 1283, 1308, 1356, 1386, 1398, 1411, 1422, 1473, 1493, 1508, 1511, 1527, 1656, 2989, 3026, 3028, 3040, 3099, 3105, 3115, 3117, 3122, 3190, 3496, 3595
Zero-point energy: 444 kJ/mol
Entropy at 298.15 K (vibrations below 60 cm^-1 counted as 60): 394.1 J/(mol K)
Rotational constants (GHz): 2.839, 0.964, 0.839

**CC(C)[C@@H](N)CC=O, C6H13NO**

Vibrational wavenumbers, cm⁻¹: 76, 85, 150, 192, 228, 237, 250, 279, 320, 351, 401, 493, 549, 663, 741, 833, 896, 913, 934, 957, 977, 997, 1049, 1102, 1144, 1162, 1212, 1236, 1277, 1318, 1350, 1372, 1393, 1407, 1417, 1424, 1434, 1456, 1496, 1504, 1513, 1522, 1659, 1777, 2927, 2974, 3003, 3029, 3032, 3036, 3073, 3101, 3106, 3113, 3130, 3497, 3581
Zero-point energy: 493 kJ/mol
Entropy at 298.15 K (vibrations below 60 cm^-1 counted as 60): 398.3 J/(mol K)
Rotational constants (GHz): 3.458, 1.205, 1.097

**CC(C)[C@@H](N)CCC#N, C7H14N2**

Vibrational wavenumbers, cm⁻¹: 32, 63, 84, 180, 203, 230, 235, 253, 308, 362, 363, 378, 424, 465, 510, 591, 776, 835, 849, 901, 929, 952, 975, 979, 1008, 1056, 1112, 1139, 1173, 1183, 1202, 1253, 1275, 1334, 1351, 1363, 1370, 1399, 1407, 1419, 1426, 1474, 1488, 1495, 1505, 1512, 1526, 1657, 2295, 2992, 3023, 3030, 3034, 3041, 3076, 3102, 3107, 3111, 3118, 3127, 3134, 3491, 3592
Zero-point energy: 540 kJ/mol
Entropy at 298.15 K (vibrations below 60 cm^-1 counted as 60): 425.4 J/(mol K)
Rotational constants (GHz): 2.480, 0.898, 0.835